# Deprotonation enthalpies, computed (isolated molecules, 298.15 K, ±0.5 kcal/mol)

## NC(=O)COCO

| ion formed | atom | deprotonation enthalpy (kcal/mol) |
| --- | --- | --- |
| [NH-]C(=O)COCO | N | 346.8 |
| NC(=O)COC[O-] | O | 347.6 |
| NC(=O)[CH-]OCO | C | 364.0 |

## C=CC=NO

| ion formed | atom | deprotonation enthalpy (kcal/mol) |
| --- | --- | --- |
| C=CC=N[O-] | O | 355.9 |

## Cc1ccc(CPC(N)=O)cc1

| ion formed | atom | deprotonation enthalpy (kcal/mol) |
| --- | --- | --- |
| Cc1ccc(CPC([NH-])=O)cc1 | N | 350.2 |

## CC(C)COC(=O)NCS(C)(=O)=O

| ion formed | atom | deprotonation enthalpy (kcal/mol) |
| --- | --- | --- |
| CC(C)COC(=O)[N-]CS(C)(=O)=O | N | 342.3 |
| [CH2-]S(=O)(=O)CNC(=O)OCC(C)C | C | 360.3 |
| CC(C)COC(=O)N[CH-]S(C)(=O)=O | C | 361.4 |